Calculated enthalpies of isomers (isolated molecules, 298.15 K, machine-learned potential, ±1.5 kJ/mol)

C8H3ClF3N3S:

isomer	enthalpy above the lowest of these (kJ/mol)
Fc1nnc2csc(/C=C\C(F)(F)Cl)c2n1	13
Fc1nnc2csc(/C=C/C(F)(F)Cl)c2n1	0

C8H12N2O:

isomer	enthalpy above the lowest of these (kJ/mol)
CC(C)c1[nH]ccc1C(N)=O	0
CC(C)(C)c1nccnc1O	52
CN(C)COc1cccnc1	167
C#CN1C[C@@H](N(C)C)CC1=O	278
C#CN1CC[C@@H](CN)CC1=O	236
OCc1cc(C2CCC2)[nH]n1	203
C=C(C)CC(=O)N(C)CC#N	138
C#CC[C@@H](N)C(=O)NCC=C	255
C=C(C)C/C(=N\CC#N)OC	205
COc1cncc(N(C)C)c1	177
C=CCC/N=C(\CC#N)OC	218
COc1cccc(NCN)c1	125

C5H11NO2S:

isomer	enthalpy above the lowest of these (kJ/mol)
COCCN(C=O)CS	64
COCN(C=O)CSC	59
COC(=O)CNCSC	26
CSCNCOC(C)=O	0

C15H23ClF3NO2S:

isomer	enthalpy above the lowest of these (kJ/mol)
O[C@@H]1[C@H](C(F)(F)F)CN[C@]2(O)[C@@H]1[C@]2(Cl)CCC[C@@H]1CCCSC1	18
O[C@@H]1[C@@H](C(F)(F)F)CN[C@]2(O)[C@@H]1[C@]2(Cl)CCC[C@H]1CCCSC1	0